Geometry (calculated, gas phase, Å, at the energy minimum)

CC(C)O[C@H]1CC[C@H](Cc2nnon2)N1C(=O)[C@@]1(Br)OCN[C@@H]1Cl, C13H19BrClN5O4

43
CC(C)O[C@H]1CC[C@H](Cc2nnon2)N1C(=O)[C@@]1(Br)OCN[C@@H]1Cl
H 0.4948 1.8143 2.9203
H -3.6587 -3.0458 1.5543
H -1.3793 0.1660 1.7580
H 2.1270 3.0416 -3.5161
H -0.5572 2.3403 1.6001
O -2.1257 -1.7913 0.8863
C -2.1756 -2.6830 -1.2233
C -1.2412 -2.1825 -0.0919
H -2.5320 -1.7980 -1.7501
N 2.5531 -1.3914 1.8083
H -0.9652 3.2788 -2.9320
H -0.1149 -0.4990 3.6928
C 1.3956 1.7545 0.9180
H 2.5848 2.6105 -1.8702
O 3.7394 -0.5112 3.3632
C 0.9294 0.9643 -0.2944
C -0.2980 0.2021 1.6795
H 1.7390 0.5104 -0.8656
H -2.9458 -4.2322 -0.2134
N 0.1126 -0.0971 0.2969
H -0.1028 -1.7912 2.4937
C 0.6215 1.9111 -2.4676
N 2.4516 -0.2825 3.7222
C -0.2904 -1.0754 -0.5520
H 2.2994 1.3066 1.3305
O 0.1233 1.7540 -1.1336
C -0.5566 2.3417 -3.3101
H -0.2480 2.4899 -4.3441
C 0.2198 1.6321 1.8828
C 1.7519 2.9240 -2.4996
H 1.3956 3.8918 -2.1457
H -1.3358 1.5830 -3.2825
C -3.4040 -2.4706 0.6688
N -3.2586 -3.3068 -0.4870
H 1.6157 2.7813 0.6401
Br -0.1137 -3.6907 0.5570
H -4.1292 -1.6775 0.5006
Cl -1.5133 -3.7771 -2.4130
N 3.7428 -1.2100 2.1565
C 1.7404 -0.8170 2.7748
O 0.0730 -1.1141 -1.7155
C 0.2587 -0.7890 2.7114
H 0.9764 0.9352 -2.8081

Rotational constants (GHz): 0.223, 0.171, 0.120

CC(C)O[C@H]1CC[C@@H](Cc2nnon2)N1C(=O)[C@]1(Br)OCN[C@H]1Cl, C13H19BrClN5O4

43
CC(C)O[C@H]1CC[C@@H](Cc2nnon2)N1C(=O)[C@]1(Br)OCN[C@H]1Cl
H 0.9293 2.1102 2.3664
N -0.2797 -2.5309 0.0104
C 1.9588 -2.0879 0.9464
Cl 0.0012 0.1510 -5.1695
H 0.4392 1.9301 -0.2873
N -0.6345 -1.3557 -3.0898
C 1.6115 -0.2347 -1.4542
H 3.3095 -0.4906 0.5281
H 2.3015 2.1761 1.2531
C -2.5014 0.7583 2.2434
C 1.4850 1.5514 1.6181
H 1.2351 -0.2803 2.7239
C -1.5820 1.5041 1.3017
C -2.3358 2.1035 0.1285
N -0.2225 -2.3569 2.2129
C 2.0035 0.2098 2.1274
C 0.5009 -2.3458 1.0329
H -3.0452 2.8469 0.4925
H -2.8911 1.3255 -0.3949
O -0.5621 0.7323 -2.0574
C -1.4450 -0.3583 -2.4351
H -1.6700 2.5830 -0.5853
O 2.4512 -1.0535 -1.7990
H 2.9024 0.2978 2.7330
N -1.4271 -2.5407 1.9208
H 1.3411 -1.2376 -3.8144
H -2.1824 0.0586 -3.1172
H 2.4468 -2.4931 1.8322
C 0.6174 1.1344 0.4325
H -1.0802 2.3072 1.8518
O -0.5987 0.5559 0.8672
O -1.5233 -2.6566 0.5398
C 0.7098 0.4206 -2.5177
N 1.4235 0.0808 -0.1525
C 0.4744 -0.6172 -3.6358
H -1.9114 -0.7595 -1.5392
H -0.2883 -2.0281 -2.4124
Br 1.6212 2.0567 -3.0360
H 2.3495 -2.5879 0.0644
H -2.9782 -0.0694 1.7188
H -3.2783 1.4230 2.6185
C 2.2703 -0.5849 0.8460
H -1.9459 0.3523 3.0868

Rotational constants (GHz): 0.297, 0.154, 0.148

CC(C)O[C@H]1CC[C@@H](NN)NCO1, C8H19N3O2

32
CC(C)O[C@H]1CC[C@@H](NN)NCO1
C -1.3883 -0.5217 -0.4013
N -2.1898 2.0424 2.2515
H -1.5311 1.7690 2.9703
N -2.3485 3.4577 2.3488
C 0.0696 1.9223 -0.6929
C 0.0379 -0.5038 -0.9261
H 2.2939 -3.4217 0.5440
H 2.8822 -1.8526 1.1078
H 1.4265 -3.6489 -1.8295
N -0.5165 2.3198 0.5547
H -2.0416 0.0012 -1.1031
O 0.7633 0.6832 -0.6385
H -1.7260 3.9071 1.6830
H 0.8265 2.6513 -0.9714
H 0.0333 -0.6398 -2.0164
C 2.0131 -1.8243 -0.8577
C 1.8924 -2.6994 -2.0922
H 2.4875 -0.8749 -1.1125
H -0.7195 -0.2125 1.6291
O 0.7152 -1.5509 -0.3125
H -1.6921 -1.5675 -0.4136
H -0.7060 1.9081 -1.4629
H 3.7984 -2.7579 -0.1078
H -2.4909 1.8360 0.2280
H -2.4677 -0.3413 1.4494
C 2.7981 -2.5043 0.2408
H 2.8786 -2.8994 -2.5107
H -3.2979 3.6665 2.0723
H 1.2926 -2.2235 -2.8667
H 0.1893 2.2282 1.2784
C -1.5648 0.0672 0.9955
C -1.7178 1.5841 0.9622

Rotational constants (GHz): 1.896, 0.358, 0.350

CC(C)O[C@H]1CSC[C@](Cl)(B(O)O)C1, C8H16BClO3S

30
CC(C)O[C@H]1CSC[C@](Cl)(B(O)O)C1
H -0.1910 -1.1692 2.6319
C 1.0695 -1.8893 -2.2567
B -1.5922 0.0156 1.9942
H 0.3633 1.2892 3.6789
C 0.6127 1.3527 2.6207
H 2.5487 -0.6067 0.1535
H -3.3578 -0.7093 1.7364
H 0.1011 -0.6972 -0.0497
O 0.8732 0.4561 -1.5937
C -1.1297 -0.6608 -2.4499
O -2.8854 0.1146 1.5956
C -0.6421 1.2862 1.7535
H -1.5857 0.3142 -2.6106
H -1.4688 -1.3349 -3.2360
H 0.6835 -0.1719 -3.4618
H 0.7668 -2.5963 -3.0284
C 0.3856 -0.5514 -2.4843
H 2.4852 1.1527 0.3181
H 0.2603 2.3428 0.1051
C -0.2738 1.4034 0.2723
S 1.7631 -0.0070 2.2937
H 1.1234 2.3008 2.4479
H 2.1514 -1.7749 -2.2988
O -1.1502 -1.1622 2.5057
H 0.7996 -2.3210 -1.2923
C 0.6082 0.2575 -0.2156
H -1.1841 1.4311 -0.3254
Cl -1.5937 2.7681 2.1838
H -1.4855 -1.0583 -1.4987
C 1.9443 0.2253 0.5107

Rotational constants (GHz): 0.699, 0.392, 0.339